## Conformers (computed, gas phase, atoms numbered as in the SMILES, hydrogens last, ±0.1 kcal/mol)

### CC(=O)O/C=C\C(=O)OCS(C)(=O)=O

conformer: shape, ΔE (kcal/mol)
1: C1-C2-O4-C5 -178°; C2-O4-C5-C6 -172°; C5-C6-C7-O8 152°; C6-C7-O9-C10 171°; C7-O9-C10-S11 -100°, 0.00
2: C1-C2-O4-C5 -180°; C2-O4-C5-C6 180°; C5-C6-C7-O8 -1°; C6-C7-O9-C10 -179°; C7-O9-C10-S11 -97°, 0.42
3: C1-C2-O4-C5 180°; C2-O4-C5-C6 177°; C5-C6-C7-O8 2°; C6-C7-O9-C10 177°; C7-O9-C10-S11 -78°, 0.76
4: C1-C2-O4-C5 180°; C2-O4-C5-C6 -169°; C5-C6-C7-O8 175°; C6-C7-O9-C10 177°; C7-O9-C10-S11 175°, 0.99

### CC(=O)O/C=C/C(=O)OCc1ccc(C)cc1

1: C1-C2-O4-C5 180°; C2-O4-C5-C6 -179°; C5-C6-C7-O8 1°; C6-C7-O9-C10 -178°; C7-O9-C10-C11 87°, 0.00
2: C1-C2-O4-C5 -180°; C2-O4-C5-C6 180°; C5-C6-C7-O8 -176°; C6-C7-O9-C10 -177°; C7-O9-C10-C11 86°, 0.20
3: C1-C2-O4-C5 178°; C2-O4-C5-C6 178°; C5-C6-C7-O8 -2°; C6-C7-O9-C10 -180°; C7-O9-C10-C11 174°, 0.66
4: C1-C2-O4-C5 -179°; C2-O4-C5-C6 -180°; C5-C6-C7-O8 -179°; C6-C7-O9-C10 179°; C7-O9-C10-C11 -178°, 0.75

### CC(=O)O/C=C\C(=O)OCc1ccc(C)cc1

1: C1-C2-O4-C5 -180°; C2-O4-C5-C6 179°; C5-C6-C7-O8 1°; C6-C7-O9-C10 177°; C7-O9-C10-C11 -85°, 0.00
2: C1-C2-O4-C5 -178°; C2-O4-C5-C6 -177°; C5-C6-C7-O8 -1°; C6-C7-O9-C10 -179°; C7-O9-C10-C11 178°, 0.61
3: C1-C2-O4-C5 177°; C2-O4-C5-C6 175°; C5-C6-C7-O8 175°; C6-C7-O9-C10 180°; C7-O9-C10-C11 -178°, 0.66
4: C1-C2-O4-C5 180°; C2-O4-C5-C6 -178°; C5-C6-C7-O8 167°; C6-C7-O9-C10 176°; C7-O9-C10-C11 -87°, 0.67
5: C1-C2-O4-C5 -178°; C2-O4-C5-C6 178°; C5-C6-C7-O8 -165°; C6-C7-O9-C10 -176°; C7-O9-C10-C11 86°, 0.68

### CC(=O)O/C=C\C(=O)OCc1ccc(F)cc1

1: C1-C2-O4-C5 179°; C2-O4-C5-C6 180°; C5-C6-C7-O8 -4°; C6-C7-O9-C10 -178°; C7-O9-C10-C11 84°, 0.00
2: C1-C2-O4-C5 -178°; C2-O4-C5-C6 -180°; C5-C6-C7-O8 2°; C6-C7-O9-C10 -178°; C7-O9-C10-C11 86°, 0.01
3: C1-C2-O4-C5 -179°; C2-O4-C5-C6 -180°; C5-C6-C7-O8 0°; C6-C7-O9-C10 178°; C7-O9-C10-C11 -86°, 0.01
4: C1-C2-O4-C5 -180°; C2-O4-C5-C6 179°; C5-C6-C7-O8 5°; C6-C7-O9-C10 178°; C7-O9-C10-C11 -83°, 0.02
5: C1-C2-O4-C5 179°; C2-O4-C5-C6 179°; C5-C6-C7-O8 0°; C6-C7-O9-C10 180°; C7-O9-C10-C11 -179°, 0.77